Reaction thermochemistry, computed (gas phase, 298.15 K, ±2 to 5 kJ/mol)

reaction,heat of reaction (kJ/mol),ΔG (kJ/mol)
Cc1nc(CO)co1 + NC=O = NC(=O)c1nc(CO)co1 + C,-16.2,-5.6
NC(=O)c1nc(CO)c(Cl)o1 + Cl = NC(=O)c1nc(CO)co1 + ClCl,105.1,103.2
CO + Cc1coc(C(N)=O)n1 = NC(=O)c1nc(CO)co1 + C,-15.3,-7.1
N + O=C(O)c1nc(CO)co1 = NC(=O)c1nc(CO)co1 + O,-21.8,-23.6
NC(=O)c1nc(C=O)co1 + [H][H] = NC(=O)c1nc(CO)co1,-70.9,-35.8
NC(=O)c1nc(CO)c([N+](=O)[O-])o1 + O = NC(=O)c1nc(CO)co1 + O[N+](=O)[O-],92.1,83.7
NC(=O)c1nc(C(O)Cl)co1 + Cl = NC(=O)c1nc(CO)co1 + ClCl,133.1,129.0
NCC#CCN + 2 O = NCC#CC[N+](=O)[O-] + 3 [H][H],446.9,430.9
NCC#CC(Cl)[N+](=O)[O-] + Cl = NCC#CC[N+](=O)[O-] + ClCl,93.5,91.3
C#CC[N+](=O)[O-] + CCN = NCC#CC[N+](=O)[O-] + C,-27.1,-21.5
NC(Cl)C#CC[N+](=O)[O-] + Cl = NCC#CC[N+](=O)[O-] + ClCl,126.5,123.0
NCC=CC[N+](=O)[O-] = NCC#CC[N+](=O)[O-] + [H][H],183.2,143.4
CC#CCN + C[N+](=O)[O-] = NCC#CC[N+](=O)[O-] + C,5.3,17.1
CS(=O)(=O)C1CCCCC1 + O=C=O = CS(=O)(=O)C1CCC(C(=O)O)CC1,23.8,68.5
CNC(=O)C1CCC(S(C)(=O)=O)CC1 + O = CS(=O)(=O)C1CCC(C(=O)O)CC1 + CN,28.6,26.3
CS(=O)(=O)C1(Cl)CCC(C(=O)O)CC1 + Cl = CS(=O)(=O)C1CCC(C(=O)O)CC1 + ClCl,119.9,114.2
COC(=O)C1CCC(S(C)(=O)=O)CC1 + O = CS(=O)(=O)C1CCC(C(=O)O)CC1 + CO,21.2,15.9
CC1CCC(S(C)(=O)=O)CC1 + O=CO = CS(=O)(=O)C1CCC(C(=O)O)CC1 + C,-35.4,-27.5
CS(=O)(=O)C1CCC(C(=O)O)CC1Cl + Cl = CS(=O)(=O)C1CCC(C(=O)O)CC1 + ClCl,122.3,117.8
CCc1cccc(C(=O)OC(Cl)c2ccccc2)c1 + Cl = CCc1cccc(C(=O)OCc2ccccc2)c1 + ClCl,122.9,121.5
CCc1cccc(C(=O)OCc2cccc([N+](=O)[O-])c2)c1 + O = CCc1cccc(C(=O)OCc2ccccc2)c1 + O[N+](=O)[O-],128.2,120.4
CC + Cc1cccc(C(=O)OCc2ccccc2)c1 = CCc1cccc(C(=O)OCc2ccccc2)c1 + C,-11.3,-4.9
CCc1cccc(C(=O)O)c1 + OCc1ccccc1 = CCc1cccc(C(=O)OCc2ccccc2)c1 + O,-18.1,-6.0
CCc1cccc(C(=O)OC)c1 + Cc1ccccc1 = CCc1cccc(C(=O)OCc2ccccc2)c1 + C,-17.1,-0.5
CCc1ccc(Cl)c(C(=O)OCc2ccccc2)c1 + Cl = CCc1cccc(C(=O)OCc2ccccc2)c1 + ClCl,102.5,99.9
CCc1cc(C(=O)OCc2ccccc2)ccc1[N+](=O)[O-] + O = CCc1cccc(C(=O)OCc2ccccc2)c1 + O[N+](=O)[O-],115.6,107.6
O=C(OCc1ccccc1)c1cccc(CCCl)c1 + Cl = CCc1cccc(C(=O)OCc2ccccc2)c1 + ClCl,120.0,117.3
CC(C)CC(C)C(C)Cl + Cl = CCC(C)CC(C)C + ClCl,135.3,130.1
CCC + CCCC(C)C = CCC(C)CC(C)C + C,-14.8,-6.6
CCC(C)CC(C)(C)Cl + Cl = CCC(C)CC(C)C + ClCl,136.3,130.4
CC(C)C + CCC(C)C = CCC(C)CC(C)C + C,-6.9,-1.1